A relaxed molecule, computed positions (Å). Atoms in the order of the SMILES, hydrogens last

O=CC[C@H](Cc1cccs1)[C@@H]1CO1

atom x y z
O1 0.480 1.201 3.164
C2 -0.338 0.365 2.869
C3 -0.227 -0.560 1.690
C4 0.938 -0.261 0.756
C5 0.807 1.090 0.026
C6 -0.439 1.228 -0.795
C7 -0.673 0.778 -2.067
C8 -1.992 1.051 -2.524
C9 -2.743 1.705 -1.591
S10 -1.845 1.997 -0.163
C11 1.078 -1.387 -0.231
C12 2.070 -2.444 -0.051
O13 2.281 -1.392 -1.002
H14 -1.240 0.225 3.493
H15 -0.139 -1.573 2.100
H16 -1.182 -0.541 1.157
H17 1.856 -0.212 1.344
H18 1.671 1.191 -0.631
H19 0.864 1.890 0.764
H20 0.084 0.278 -2.654
H21 -2.363 0.779 -3.501
H22 -3.763 2.041 -1.671
H23 0.190 -1.618 -0.813
H24 2.722 -2.408 0.813
H25 1.904 -3.422 -0.484

Bonds of each atom but hydrogen, with their lengths:
O1: C2 1.206
C2: O1 1.206, C3 1.503, H14 1.106
C3: C2 1.503, C4 1.523, H15 1.096, H16 1.094
C4: C3 1.523, C5 1.541, C11 1.504, H17 1.091
C5: C4 1.541, C6 1.499, H18 1.090, H19 1.090
C6: C5 1.499, C7 1.369, S10 1.723
C7: C6 1.369, C8 1.422, H20 1.081
C8: C7 1.422, C9 1.365, H21 1.080
C9: C8 1.365, S10 1.712, H22 1.077
S10: C6 1.723, C9 1.712
C11: C4 1.504, C12 1.461, O13 1.429, H23 1.087
C12: C11 1.461, O13 1.434, H24 1.083, H25 1.082
O13: C11 1.429, C12 1.434